Computed conformers of CC(=O)c1ccc2nnc3[nH]cnc3c2c1NCc1cc(Cl)cs1 (gas phase, atoms numbered as in the SMILES, hydrogens last, machine-learned potential, ±0.004 eV)

conformer: shape, ΔE (eV)
1: C1-C2-C4-C5 -126°; C15-C16-N17-C18 -124°; C16-N17-C18-C19 47°; N17-C18-C19-C20 -107°; hydrogen bond N17-H···N13 2.05 Å, 0.000
2: C1-C2-C4-C5 -132°; C15-C16-N17-C18 -118°; C16-N17-C18-C19 62°; N17-C18-C19-C20 87°; hydrogen bond N17-H···N13 2.05 Å, 0.033
3: C1-C2-C4-C5 129°; C15-C16-N17-C18 119°; C16-N17-C18-C19 -53°; N17-C18-C19-C20 -64°; hydrogen bond N17-H···N13 2.07 Å, 0.035
4: C1-C2-C4-C5 -17°; C15-C16-N17-C18 66°; C16-N17-C18-C19 49°; N17-C18-C19-C20 68°; hydrogen bond N17-H···O3 1.84 Å, 0.036